# Calculated enthalpies of isomers (gas phase, 298.15 K)

## C16H29NS2 (±1.2 kJ/mol)

isomer: relative enthalpy (kJ/mol)
- C=C[C@@]12SCSCC[C@@H]1CCCC[C@@H]2[C@H](C)N(C)C: 24.9
- C=C[C@@]12SCSCC[C@@H]1CCCC[C@@H]2[C@@H](C)N(C)C: 11.5
- C=C[C@@]12SCSCC[C@@H]1CCCC[C@H]2[C@@H](C)N(C)C: 8.7
- C=C[C@@]12SCSCC[C@H]1CCCC[C@@H]2[C@H](C)N(C)C: 0.0

## C11H10F5N5O2 (±1.4 kJ/mol)

- CC(=O)[C@@H](c1cnno1)[C@@H](Cc1nn[nH]c1C(F)F)C(F)(F)F: 5.2
- CC(=O)[C@@H](c1cnno1)[C@H](Cc1nn[nH]c1C(F)F)C(F)(F)F: 0.0

## C11H13ClN2O3 (±1.1 kJ/mol)

- CN(c1ccccc1[N+](=O)[O-])[C@@H]1CCO[C@@H]1Cl: 4.7
- CN(c1ccccc1[N+](=O)[O-])[C@@H]1CCO[C@H]1Cl: 0.0

## C10H11NO2 (±1 kJ/mol)

- C/C=C\Cc1ccc([N+](=O)[O-])cc1: 5.0
- C/C=C/Cc1ccc([N+](=O)[O-])cc1: 0.0

## C5H8BrFO2 (±1.7 kJ/mol)

- COC(=O)[C@@H](Br)CCF: 56.1
- O=C(O)CC[C@@H](Br)CF: 0.0

## C6H12O3 (±0.8 kJ/mol)

- CC[C@@H](O)[C@H](O)CC=O: 9.1
- CC[C@@H](O)[C@@H](O)CC=O: 0.0

## C13H16OS (±1 kJ/mol)

- C=C(CO/C=C/c1ccc(C)cc1)SC: 2.0
- C=C(CO/C=C\c1ccc(C)cc1)SC: 0.0

## C11H11NO3 (±3 kJ/mol)

- CO[C@@H]1C(=O)NC(=O)[C@H]1c1ccccc1: 67.3
- NC(=O)[C@@H]1C[C@@H](c2ccccc2)OC1=O: 0.0